Distorted molecules: computed positions (bohr) and forces (hartree/bohr, ±0.00018); atoms in the order of the SMILES, hydrogens last

**CS/C=C\[C@@H](O)[SiH3]**

Energy above the relaxed shape: 0.0095 hartree

17
positions, forces
C -2.568 -4.750 -3.233 0.0001 0.0000 -0.0004
S -2.480 -1.773 -1.582 0.0000 0.0006 0.0005
C 0.784 -1.260 -1.570 -0.0032 0.0011 0.0025
C 1.977 0.173 0.144 0.0212 -0.0001 -0.0107
C 0.929 1.542 2.295 -0.0756 -0.0349 0.0175
O 2.361 1.471 4.509 0.0192 0.0037 0.0102
Si 0.023 4.865 1.573 0.0040 0.0092 -0.0028
H -1.675 -4.575 -5.076 0.0000 -0.0001 0.0002
H -4.550 -5.224 -3.494 0.0001 0.0001 0.0000
H -1.655 -6.226 -2.136 0.0001 -0.0001 0.0000
H 1.815 -2.079 -3.137 0.0003 0.0000 0.0010
H 3.985 0.509 -0.081 0.0029 -0.0035 -0.0044
H -1.043 0.491 2.760 0.0322 0.0224 -0.0119
H 2.774 -0.250 4.916 -0.0012 0.0007 -0.0019
H 2.392 6.174 0.913 -0.0005 0.0035 -0.0007
H -1.175 6.106 3.762 0.0001 -0.0012 0.0002
H -1.716 4.903 -0.608 0.0002 -0.0014 0.0006

**CC#C/C(CCC(C)=O)=N\C**

Energy above the relaxed shape: 0.0738 hartree

24
positions, forces
C 1.598 1.639 8.162 -0.0112 0.0468 -0.0354
C 1.270 1.015 5.448 -0.0041 0.0033 -0.0049
C 0.943 0.591 3.196 0.0146 0.0234 0.0859
C 0.635 0.000 0.731 -0.0308 -0.0442 -0.0905
C -0.529 -2.793 0.242 0.2328 0.0352 -0.0694
C -0.706 -3.321 -2.559 0.0163 -0.0104 -0.0089
C -2.622 -1.711 -3.868 -0.0501 -0.0043 0.0625
C -2.435 -0.836 -6.423 0.0857 -0.0441 -0.0198
O -4.538 -1.236 -2.634 0.0045 0.0017 -0.0064
N 1.077 1.418 -1.241 -0.0185 -0.0392 0.0278
C 1.883 3.889 -0.734 0.0252 0.0437 0.0047
H -0.082 2.369 9.051 -0.0146 0.0066 -0.0080
H 3.006 3.110 8.519 0.0028 -0.0070 -0.0064
H 1.930 0.094 9.232 0.0220 -0.0543 0.0297
H 0.985 -4.095 1.284 -0.0334 0.0210 -0.0261
H -2.026 -2.952 1.062 -0.1773 -0.0160 0.0963
H 1.081 -2.986 -3.526 0.0047 -0.0074 0.0044
H -1.268 -5.323 -2.770 0.0029 0.0078 -0.0053
H -0.685 0.355 -6.460 -0.0181 -0.0061 -0.0111
H -2.123 -2.605 -7.581 0.0055 0.0197 0.0054
H -4.071 -0.094 -7.045 -0.0508 0.0363 -0.0171
H 0.563 5.284 -1.576 0.0079 -0.0092 0.0010
H 3.775 4.148 -1.638 -0.0145 0.0027 0.0051
H 2.083 4.402 1.307 -0.0016 -0.0061 -0.0135

**Nc1ccc([C@@H](CC=O)Cc2cccs2)cc1**

Energy above the relaxed shape: 0.2208 hartree

32
positions, forces
N -5.982 6.309 -0.425 0.0376 0.1818 -0.0304
C -4.641 4.345 -0.433 -0.0072 -0.1424 -0.0166
C -2.438 4.162 -1.614 0.1189 0.0371 -0.0268
C -0.928 1.951 -1.601 0.0518 -0.0112 -0.0087
C -1.636 -0.451 -0.704 -0.0567 0.0525 -0.0310
C -0.393 -3.015 -0.798 0.0880 0.1272 -0.0212
C 1.666 -2.953 -3.136 0.0170 0.0207 0.0712
C 2.715 -5.515 -3.490 -0.0205 -0.0440 0.0203
O 1.905 -7.465 -2.457 0.0118 0.0385 -0.0144
C 0.647 -3.512 1.783 -0.0195 0.1727 0.0204
C 3.015 -1.907 2.390 -0.0549 0.0972 0.0339
C 2.920 0.775 3.351 -0.1663 -0.0592 0.0125
C 5.024 1.995 3.969 0.0466 -0.0610 -0.0339
C 6.992 0.390 3.262 0.0636 0.0384 0.0173
S 6.033 -2.361 2.240 0.0448 -0.0570 -0.0237
C -4.299 -0.312 -0.187 -0.0045 -0.0414 0.0436
C -5.787 1.832 0.063 0.0550 0.0256 -0.0062
H -7.707 6.195 -0.377 -0.1062 -0.0099 0.0088
H -5.447 8.003 -1.587 -0.0097 -0.0599 0.0403
H -1.240 6.071 -2.347 -0.0413 -0.0521 0.0199
H 1.089 2.178 -2.326 -0.0296 -0.0009 0.0081
H -1.768 -4.113 -1.285 -0.0776 -0.0802 -0.0247
H 3.397 -1.538 -2.573 -0.0423 -0.0343 -0.0156
H 0.840 -2.265 -4.860 -0.0057 0.0043 -0.0066
H 4.262 -5.724 -4.766 0.0177 0.0002 -0.0147
H 1.279 -5.080 1.583 0.0711 -0.2084 -0.0032
H -0.792 -3.358 3.265 0.0062 0.0005 -0.0055
H 0.720 1.406 4.079 0.0671 -0.0113 -0.0274
H 5.262 3.745 4.634 0.0050 0.0624 0.0260
H 9.126 0.780 3.359 -0.0390 -0.0084 -0.0015
H -5.122 -2.158 0.582 0.0033 0.0253 -0.0175
H -7.656 1.718 0.699 -0.0248 -0.0027 0.0074